Calculated electron affinities of radicals (gas phase, 298.15 K, machine-learned potential, ±0.5 kcal/mol)

radical	anion	electron affinity (kcal/mol)
[NH]CC1(N)CCOC1	[NH-]CC1(N)CCOC1	27.6
[NH]C1(CN)CCOC1	[NH-]C1(CN)CCOC1	29.6